Calculated positions (Å) and forces (eV/Å, ±0.009), distorted molecules. Atoms in the order of the SMILES, hydrogens last

C=C/C=C(\NC(C)=O)C(=O)CC=C

Energy above the relaxed shape: 2.406 eV

| atom | x (Å) | y (Å) | z (Å) | Fx (eV/Å) | Fy (eV/Å) | Fz (eV/Å) |
| --- | --- | --- | --- | --- | --- | --- |
| C1 | 0.682 | -2.383 | 2.210 | 0.759 | -3.621 | 5.658 |
| C2 | 0.032 | -1.376 | 1.835 | -2.155 | 4.444 | -4.535 |
| C3 | 0.280 | -0.849 | 0.465 | 0.306 | 0.538 | -0.496 |
| C4 | -0.239 | 0.222 | -0.190 | -2.986 | -0.119 | 3.293 |
| N5 | -1.359 | 0.979 | 0.354 | 2.148 | -2.359 | 0.809 |
| C6 | -2.480 | 0.399 | 0.762 | -4.096 | -1.315 | -0.891 |
| C7 | -3.748 | 1.268 | 0.807 | 5.014 | 4.461 | 6.188 |
| O8 | -2.729 | -0.797 | 0.890 | 1.430 | 0.050 | 0.451 |
| C9 | 0.156 | 0.807 | -1.402 | 2.658 | 1.700 | -2.398 |
| O10 | -0.313 | 1.911 | -1.748 | 0.844 | -2.028 | -0.020 |
| C11 | 1.434 | 0.126 | -2.165 | -3.899 | 1.564 | -0.946 |
| C12 | 2.679 | 0.585 | -1.627 | 1.401 | 1.570 | 0.328 |
| C13 | 3.685 | -0.150 | -1.179 | -0.620 | 0.663 | -0.344 |
| H14 | 1.333 | -2.921 | 1.646 | 1.890 | -1.128 | -1.643 |
| H15 | 0.556 | -2.753 | 3.277 | 0.067 | 0.302 | -1.513 |
| H16 | -0.780 | -0.904 | 2.304 | -0.523 | 0.402 | 1.140 |
| H17 | 1.090 | -1.253 | -0.118 | 0.250 | -0.629 | 0.277 |
| H18 | -1.505 | 1.831 | -0.072 | -0.005 | 2.157 | -0.935 |
| H19 | -4.303 | 1.023 | 1.713 | 0.017 | -0.248 | -0.258 |
| H20 | -4.328 | 1.266 | 0.019 | -2.551 | -0.172 | -4.183 |
| H21 | -3.359 | 2.506 | 1.087 | -1.313 | -3.372 | -1.142 |
| H22 | 1.281 | -0.920 | -2.151 | 0.095 | -1.168 | 0.004 |
| H23 | 1.233 | 0.492 | -3.202 | 0.532 | -0.304 | 0.613 |
| H24 | 2.809 | 1.656 | -1.648 | -0.027 | 0.278 | 0.076 |
| H25 | 3.550 | -1.176 | -1.223 | 0.170 | -1.977 | 0.171 |
| H26 | 4.602 | 0.259 | -0.846 | 0.596 | 0.309 | 0.298 |

C=C/C=C(\CC#N)C(=O)NC(C)=O

Energy above the relaxed shape: 2.081 eV

| atom | x (Å) | y (Å) | z (Å) | Fx (eV/Å) | Fy (eV/Å) | Fz (eV/Å) |
| --- | --- | --- | --- | --- | --- | --- |
| C1 | 3.423 | 1.922 | 0.044 | -4.663 | -1.134 | 1.549 |
| C2 | 2.089 | 1.728 | 0.626 | 8.201 | 0.521 | -4.491 |
| C3 | 1.250 | 0.870 | 0.017 | -3.393 | -3.921 | -1.739 |
| C4 | -0.021 | 0.660 | 0.501 | -0.159 | -1.020 | -2.308 |
| C5 | -0.668 | 1.371 | 1.624 | 0.763 | 1.143 | 0.913 |
| C6 | -0.044 | 0.947 | 2.919 | -0.013 | -0.190 | 0.835 |
| N7 | 0.474 | 0.626 | 3.920 | -0.744 | 0.476 | -1.527 |
| C8 | -0.957 | -0.282 | -0.242 | -4.793 | 3.213 | 4.866 |
| O9 | -2.247 | -0.160 | -0.001 | 4.295 | -0.308 | -1.649 |
| N10 | -0.401 | -1.290 | -0.793 | 1.629 | -5.585 | -3.647 |
| C11 | -1.067 | -2.396 | -1.623 | 2.723 | 2.159 | 1.487 |
| C12 | -2.455 | -2.279 | -1.823 | -3.514 | -1.894 | -0.827 |
| O13 | -0.337 | -3.217 | -2.074 | 0.598 | -0.567 | -0.051 |
| H14 | 4.099 | 2.602 | 0.450 | 0.928 | 0.988 | 0.721 |
| H15 | 3.737 | 1.360 | -0.812 | -0.096 | -0.220 | -0.302 |
| H16 | 1.876 | 2.249 | 1.441 | -1.137 | 2.113 | 3.364 |
| H17 | 1.555 | 0.165 | -0.876 | -0.263 | 1.979 | 1.751 |
| H18 | -0.432 | 2.440 | 1.487 | -0.218 | -0.189 | 0.362 |
| H19 | -1.760 | 1.275 | 1.592 | 0.454 | -0.314 | 0.175 |
| H20 | 0.611 | -1.549 | -0.729 | -1.426 | 0.911 | 0.107 |
| H21 | -3.040 | -2.389 | -0.917 | 0.271 | 0.147 | 0.406 |
| H22 | -2.779 | -1.345 | -2.219 | 0.049 | 0.756 | -0.352 |
| H23 | -2.798 | -3.128 | -2.475 | 0.508 | 0.937 | 0.358 |

COc1ccc([C@@H](O)/C=C\C=O)cc1

Energy above the relaxed shape: 0.633 eV

| atom | x (Å) | y (Å) | z (Å) | Fx (eV/Å) | Fy (eV/Å) | Fz (eV/Å) |
| --- | --- | --- | --- | --- | --- | --- |
| C1 | -3.429 | -3.349 | -0.259 | -0.011 | 0.021 | -0.028 |
| O2 | -3.420 | -1.943 | -0.110 | -0.017 | 0.003 | 0.004 |
| C3 | -2.202 | -1.346 | -0.001 | 0.019 | -0.017 | 0.007 |
| C4 | -2.220 | 0.040 | 0.170 | -0.037 | 0.012 | -0.010 |
| C5 | -1.032 | 0.735 | 0.293 | 0.007 | -0.041 | 0.006 |
| C6 | 0.199 | 0.071 | 0.250 | 0.016 | -0.182 | 0.210 |
| C7 | 1.473 | 0.866 | 0.382 | -0.649 | 0.054 | -1.263 |
| O8 | 2.580 | -0.013 | 0.375 | -0.063 | 0.285 | -0.052 |
| C9 | 1.515 | 1.872 | -0.833 | 6.980 | 2.100 | 7.667 |
| C10 | 2.456 | 2.916 | -0.744 | -2.197 | -1.569 | -1.251 |
| C11 | 3.416 | 3.206 | 0.329 | -0.289 | -0.303 | -0.025 |
| O12 | 3.777 | 2.406 | 1.172 | 0.076 | -0.020 | 0.071 |
| C13 | 0.207 | -1.304 | 0.081 | -0.072 | -0.006 | -0.002 |
| C14 | -0.987 | -2.019 | -0.045 | 0.019 | 0.020 | -0.019 |
| H15 | -2.926 | -3.652 | -1.180 | -0.001 | -0.002 | 0.013 |
| H16 | -2.953 | -3.839 | 0.591 | 0.007 | -0.014 | 0.014 |
| H17 | -4.474 | -3.638 | -0.306 | 0.006 | -0.001 | -0.003 |
| H18 | -3.175 | 0.546 | 0.208 | 0.016 | -0.009 | 0.000 |
| H19 | -1.059 | 1.809 | 0.432 | -0.005 | 0.024 | 0.006 |
| H20 | 1.446 | 1.409 | 1.333 | 0.060 | 0.206 | -0.265 |
| H21 | 3.319 | 0.519 | 0.697 | -0.044 | -0.024 | -0.030 |
| H22 | 0.926 | 1.768 | -1.577 | -3.958 | -0.667 | -5.056 |
| H23 | 2.451 | 3.611 | -1.576 | 0.172 | 0.180 | 0.058 |
| H24 | 3.825 | 4.228 | 0.340 | -0.040 | -0.031 | -0.062 |
| H25 | 1.151 | -1.825 | 0.053 | 0.005 | -0.004 | 0.006 |
| H26 | -0.947 | -3.089 | -0.176 | -0.002 | -0.010 | 0.000 |

O=C(/C=C\c1ccncc1)OCC1CC1

Energy above the relaxed shape: 5.510 eV

| atom | x (Å) | y (Å) | z (Å) | Fx (eV/Å) | Fy (eV/Å) | Fz (eV/Å) |
| --- | --- | --- | --- | --- | --- | --- |
| O1 | -2.174 | 0.205 | 1.769 | -4.226 | -3.816 | 8.392 |
| C2 | -1.796 | 0.892 | 0.977 | 5.577 | 3.449 | -7.342 |
| C3 | -1.223 | 2.280 | 1.024 | -1.115 | 2.021 | 0.804 |
| C4 | -0.090 | 2.802 | 0.458 | -3.403 | -12.280 | -0.511 |
| C5 | 0.922 | 2.078 | -0.251 | 2.765 | -5.046 | 1.185 |
| C6 | 1.737 | 2.486 | -1.261 | -3.311 | 3.323 | -2.894 |
| C7 | 2.617 | 1.647 | -2.015 | 0.598 | 4.293 | -0.049 |
| N8 | 3.070 | 0.576 | -1.514 | 0.677 | -2.052 | 0.149 |
| C9 | 2.435 | 0.132 | -0.388 | 0.938 | -1.716 | -1.599 |
| C10 | 1.386 | 0.664 | 0.200 | -3.884 | 3.723 | 2.324 |
| O11 | -1.477 | 0.330 | -0.237 | -1.239 | -0.712 | -1.582 |
| C12 | -1.985 | -1.060 | -0.384 | 2.391 | -0.821 | 4.303 |
| C13 | -0.752 | -2.094 | -0.175 | -1.597 | 1.978 | 1.043 |
| C14 | -1.100 | -3.384 | 0.430 | 4.918 | -2.984 | -1.931 |
| C15 | -0.132 | -2.360 | 1.219 | -12.505 | 1.631 | 0.114 |
| H16 | -1.901 | 3.014 | 1.601 | 1.238 | -1.203 | -0.940 |
| H17 | 0.039 | 3.676 | 0.531 | 1.660 | 12.160 | 1.185 |
| H18 | 1.281 | 3.462 | -1.796 | 1.720 | -1.868 | 1.072 |
| H19 | 3.132 | 2.198 | -2.866 | -0.683 | -1.353 | 0.759 |
| H20 | 2.659 | -0.879 | -0.172 | 0.688 | -0.756 | 0.666 |
| H21 | 0.853 | 0.181 | 1.100 | 1.057 | 0.693 | -1.701 |
| H22 | -2.679 | -1.289 | 0.522 | 0.921 | 0.507 | -1.983 |
| H23 | -2.456 | -1.198 | -1.311 | -0.421 | 0.126 | -1.256 |
| H24 | -0.026 | -2.010 | -0.916 | 0.951 | -0.207 | -1.405 |
| H25 | -2.097 | -3.645 | 0.602 | -1.240 | 0.111 | 1.037 |
| H26 | -0.513 | -4.387 | -0.035 | -1.568 | 2.873 | 1.211 |
| H27 | -0.932 | -1.984 | 2.114 | 2.913 | -0.564 | -2.287 |
| H28 | 0.759 | -2.571 | 1.479 | 6.180 | -1.508 | 1.236 |